Bond dissociation enthalpies of Oc1cccc(Cc2ccccc2)c1, calculated (isolated molecules, 298.15 K, ±2 kJ/mol)

bond: radicals formed | bond dissociation enthalpy (kJ/mol)
C-H: Oc1[c]ccc(Cc2ccccc2)c1 + [H] | 475.9
C-H: Oc1cc[c]c(Cc2ccccc2)c1 + [H] | 475.6
C-H: Oc1[c]c(Cc2ccccc2)ccc1 + [H] | 475.1
C-H: Oc1cccc(Cc2cc[c]cc2)c1 + [H] | 472.3
C-H: Oc1cccc(Cc2[c]cccc2)c1 + [H] | 471.0
C-H: Oc1c[c]cc(Cc2ccccc2)c1 + [H] | 471.0
C-H: Oc1cccc(Cc2c[c]ccc2)c1 + [H] | 470.8
C-O: [OH] + [c]1cccc(Cc2ccccc2)c1 | 466.7
C-C: Oc1c[c]ccc1 + [CH2]c1ccccc1 | 380.0
C-C: [CH2]c1cccc(O)c1 + [c]1ccccc1 | 379.4
O-H: [O]c1cccc(Cc2ccccc2)c1 + [H] | 365.0
C-H: Oc1cccc([CH]c2ccccc2)c1 + [H] | 348.7